Computed bonds broken and formed (gas phase, 298.15 K, bond dissociation enthalpies in kJ/mol, machine-learned potential, ±1.8 kJ/mol):

C=CCC=CCOC + OO -> COCO + C=CCC=CO: ΔH -251.8 kJ/mol
  broken: C-C in C=CCC=CCOC 407.6, O-O in OO 209.5
  formed: C-O in COCO 408.7, C-O in C=CCC=CO 460.2

C=CCC=CCc1ccccc1 + ClCl -> Cl + C=CCC=CCc1ccc(Cl)cc1: ΔH -123.2 kJ/mol
  broken: H-C in C=CCC=CCc1ccccc1 472.2, Cl-Cl in ClCl 242.0
  formed: H-Cl in Cl 431.1, C-Cl in C=CCC=CCc1ccc(Cl)cc1 406.3

C=CCC=C[Si](C)(C)C + OO -> O + C=CC(O)C=C[Si](C)(C)C: ΔH -265.5 kJ/mol
  broken: H-C in C=CCC=C[Si](C)(C)C 312.6, O-O in OO 209.5
  formed: H-O in O 496.4, C-O in C=CC(O)C=C[Si](C)(C)C 291.2

C=CCCl + OO -> OC=CCCl + O: ΔH -281.6 kJ/mol
  broken: C-H in C=CCCl 467.0, O-O in OO 209.5
  formed: C-O in OC=CCCl 461.7, H-O in O 496.4

C=CCN + CCl -> C + C=CC(N)Cl: ΔH -45.3 kJ/mol
  broken: H-C in C=CCN 323.7, C-Cl in CCl 349.7
  formed: H-C in C 438.0, C-Cl in C=CC(N)Cl 280.7

C=CCO + N -> NO + C=CC: ΔH 148.3 kJ/mol
  broken: O-C in C=CCO 331.2, N-H in N 448.6
  formed: O-N in NO 265.9, C-H in C=CC 365.6

C=CN + ClCl -> Cl + C=C(N)Cl: ΔH -126.0 kJ/mol
  broken: H-C in C=CN 448.1, Cl-Cl in ClCl 242.0
  formed: H-Cl in Cl 431.1, C-Cl in C=C(N)Cl 385.0

C=CN[N+](=O)[O-] + ClCl -> O=[N+]([O-])NC=CCl + Cl: ΔH -121.0 kJ/mol
  broken: C-H in C=CN[N+](=O)[O-] 474.0, Cl-Cl in ClCl 242.0
  formed: C-Cl in O=[N+]([O-])NC=CCl 405.9, H-Cl in Cl 431.1